Calculated forces (±0.009 eV/Å), one bond to hydrogen stretched or pressed. Atoms in the order of the SMILES, hydrogens last

| molecule | bond | relaxed length (Å) | length (Å) | force on H, away from its neighbour (eV/Å) | energy above the relaxed shape (eV) |
| --- | --- | --- | --- | --- | --- |
| CP(C)c1ccc(-c2ccc(F)cc2)s1 | C1–H18 | 1.090 | 1.002 | 3.749 | 0.151 |